Computed conformers of c1cnnc(NCCOc2cnns2)c1 (gas phase, atoms numbered as in the SMILES, hydrogens last, from a machine-learned potential, ±0.1 kcal/mol)

conformer  shape                                                                                        ΔE (kcal/mol)
1          N4-C5-N6-C7 -12°; C5-N6-C7-C8 -66°; N6-C7-C8-O9 -59°; C7-C8-O9-C10 96°; C8-O9-C10-C11 -160°  0.00
2          N4-C5-N6-C7 12°; C5-N6-C7-C8 66°; N6-C7-C8-O9 59°; C7-C8-O9-C10 -96°; C8-O9-C10-C11 -14°     0.05
3          N4-C5-N6-C7 -13°; C5-N6-C7-C8 -71°; N6-C7-C8-O9 -64°; C7-C8-O9-C10 175°; C8-O9-C10-C11 0°    0.19
4          N4-C5-N6-C7 11°; C5-N6-C7-C8 71°; N6-C7-C8-O9 64°; C7-C8-O9-C10 -178°; C8-O9-C10-C11 1°      0.19
5          N4-C5-N6-C7 -14°; C5-N6-C7-C8 174°; N6-C7-C8-O9 61°; C7-C8-O9-C10 -178°; C8-O9-C10-C11 -1°   1.22